Enthalpies of homolysis (computed, isolated molecules, 298.15 K, some bonds left out, machine-learned potential, ±0.02 eV)

O=C(O)CCC(=O)c1ccc(Cl)cc1

bond  radicals formed                       enthalpy of homolysis (eV)
C-C   [CH2]C(=O)O + [CH2]C(=O)c1ccc(Cl)cc1  3.556
C-C   [CH2]CC(=O)O + O=[C]c1ccc(Cl)cc1      3.716
C-H   O=C(O)C[CH]C(=O)c1ccc(Cl)cc1 + [H]    4.065
C-C   O=[C]O + [CH2]CC(=O)c1ccc(Cl)cc1      4.082
C-H   O=C(O)[CH]CC(=O)c1ccc(Cl)cc1 + [H]    4.119
C-Cl  O=C(O)CCC(=O)c1cc[c]cc1 + [Cl]        4.205
C-C   O=[C]CCC(=O)O + Clc1cc[c]cc1          4.329
C-O   O=[C]CCC(=O)c1ccc(Cl)cc1 + [OH]       4.782
O-H   [O]C(=O)CCC(=O)c1ccc(Cl)cc1 + [H]     4.787
C-H   O=C(O)CCC(=O)c1[c]cc(Cl)cc1 + [H]     4.946
C-H   O=C(O)CCC(=O)c1c[c]c(Cl)cc1 + [H]     4.966

CC(O)=CC(F)(F)F

bond  radicals formed            enthalpy of homolysis (eV)
O-H   CC([O])=CC(F)(F)F + [H]    3.896
C-H   [CH2]C(O)=CC(F)(F)F + [H]  3.998
C-C   [CH3] + O[C]=CC(F)(F)F     4.562
C-O   C[C]=CC(F)(F)F + [OH]      4.838
C-C   [CH]=C(C)O + F[C](F)F      4.891
C-H   CC(O)=[C]C(F)(F)F + [H]    5.051
C-F   CC(O)=C[C](F)F + [F]       5.149

CS(=O)(=O)c1ccc2c(CN)c[nH]c2c1

bond  radicals formed                            enthalpy of homolysis (eV)
C-S   [CH3] + NCc1c[nH]c2cc([S](=O)=O)ccc12      3.095
C-N   [CH2]c1c[nH]c2cc(S(C)(=O)=O)ccc12 + [NH2]  3.186
C-H   CS(=O)(=O)c1ccc2c([CH]N)c[nH]c2c1 + [H]    3.565
C-S   C[S](=O)=O + NCc1c[nH]c2c[c]ccc12          3.693
N-H   CS(=O)(=O)c1ccc2c(c1)[N]C=C2CN + [H]       4.031
N-H   CS(=O)(=O)c1ccc2c(C[NH])c[nH]c2c1 + [H]    4.375
C-C   CS(=O)(=O)c1ccc2[c]c[nH]c2c1 + [CH2]N      4.475
C-H   [CH2]S(=O)(=O)c1ccc2c(CN)c[nH]c2c1 + [H]   4.509
C-H   CS(=O)(=O)c1c[c]c2c(CN)c[nH]c2c1 + [H]     4.917
C-H   CS(=O)(=O)c1[c]cc2c(CN)c[nH]c2c1 + [H]     4.962
C-H   CS(=O)(=O)c1[c]c2[nH]cc(CN)c2cc1 + [H]     5.005
C-H   CS(=O)(=O)c1ccc2c(CN)[c][nH]c2c1 + [H]     5.173

C#CCCC(=O)SCc1ccc(C)cc1

bond  radicals formed                     enthalpy of homolysis (eV)
C-S   C#CCCC(=O)[S] + [CH2]c1ccc(C)cc1    2.848
C-C   C#C[CH2] + [CH2]C(=O)SCc1ccc(C)cc1  3.187
C-S   C#CCC[C]=O + Cc1ccc(C[S])cc1        3.319
C-C   C#CC[CH2] + Cc1ccc(CS[C]=O)cc1      3.626
C-H   C#CCCC(=O)S[CH]c1ccc(C)cc1 + [H]    3.684
C-H   C#CCCC(=O)SCc1ccc([CH2])cc1 + [H]   3.904
C-H   C#C[CH]CC(=O)SCc1ccc(C)cc1 + [H]    3.913
C-H   C#CC[CH]C(=O)SCc1ccc(C)cc1 + [H]    4.077
C-C   C#CCCC(=O)S[CH2] + Cc1cc[c]cc1      4.235
C-C   C#CCCC(=O)SCc1cc[c]cc1 + [CH3]      4.480
C-H   C#CCCC(=O)SCc1c[c]c(C)cc1 + [H]     4.877
C-H   C#CCCC(=O)SCc1[c]cc(C)cc1 + [H]     4.879
C-C   [C]#C + [CH2]CC(=O)SCc1ccc(C)cc1    5.412
C-H   [C]#CCCC(=O)SCc1ccc(C)cc1 + [H]     5.786

O=C(Oc1nnn[nH]1)n1nc2cccc(C(O)c3ncn[nH]3)c2n1

bond  radicals formed                                        enthalpy of homolysis (eV)
C-H   O=C(Oc1nnn[nH]1)n1nc2cccc([C](O)c3ncn[nH]3)c2n1 + [H]  3.043
C-O   O=C(Oc1nnn[nH]1)n1nc2cccc([CH]c3ncn[nH]3)c2n1 + [OH]   3.220
C-O   O=[C]n1nc2cccc(C(O)c3ncn[nH]3)c2n1 + [O]c1nnn[nH]1     3.230
C-N   O=[C]Oc1nnn[nH]1 + OC(c1ncn[nH]1)c1cccc2c1=N[N]N=2     3.828
C-C   O=C(Oc1nnn[nH]1)n1nc2cccc([CH]O)c2n1 + [c]1ncn[nH]1    3.845
C-C   O=C(Oc1nnn[nH]1)n1nc2[c]cccc2n1 + O[CH]c1ncn[nH]1      4.054
C-O   [O]C(=O)n1nc2cccc(C(O)c3ncn[nH]3)c2n1 + [c]1nnn[nH]1   4.601
N-H   O=C(OC1=NN=N[N]1)n1nc2cccc(C(O)c3ncn[nH]3)c2n1 + [H]   4.715
N-H   O=C(Oc1nnn[nH]1)n1nc2cccc(C(O)C3=NC=N[N]3)c2n1 + [H]   4.848
O-H   [O]C(c1ncn[nH]1)c1cccc2nn(C(=O)Oc3nnn[nH]3)nc12 + [H]  4.864
C-H   O=C(Oc1nnn[nH]1)n1nc2c[c]cc(C(O)c3ncn[nH]3)c2n1 + [H]  4.911
C-H   O=C(Oc1nnn[nH]1)n1nc2cc[c]c(C(O)c3ncn[nH]3)c2n1 + [H]  4.995
C-H   O=C(Oc1nnn[nH]1)n1nc2[c]ccc(C(O)c3ncn[nH]3)c2n1 + [H]  5.025
C-H   O=C(Oc1nnn[nH]1)n1nc2cccc(C(O)c3n[c]n[nH]3)c2n1 + [H]  5.174

COC=CC=CSC

bond  radicals formed       enthalpy of homolysis (eV)
C-O   [CH3] + CSC=CC=C[O]   2.205
C-S   COC=CC=C[S] + [CH3]   2.673
C-S   [CH]=CC=COC + C[S]    3.743
C-H   [CH2]SC=CC=COC + [H]  4.059
C-H   [CH2]OC=CC=CSC + [H]  4.274
C-O   C[O] + [CH]=CC=CSC    4.357
C-H   COC=[C]C=CSC + [H]    4.365
C-H   COC=CC=[C]SC + [H]    4.492
C-H   COC=C[C]=CSC + [H]    4.529
C-H   CO[C]=CC=CSC + [H]    4.780
C-C   [CH]=COC + [CH]=CSC   5.130

OOCCc1ccc(Cl)cc1

bond  radicals formed            enthalpy of homolysis (eV)
O-O   [OH] + [O]CCc1ccc(Cl)cc1   1.927
C-O   [O]O + [CH2]Cc1ccc(Cl)cc1  3.075
O-H   [O]OCCc1ccc(Cl)cc1 + [H]   3.718
C-H   OOC[CH]c1ccc(Cl)cc1 + [H]  3.856
C-Cl  OOCCc1cc[c]cc1 + [Cl]      4.224
C-C   [CH2]COO + Clc1cc[c]cc1    4.533
C-H   OOCCc1[c]cc(Cl)cc1 + [H]   4.908
C-H   OOCCc1c[c]c(Cl)cc1 + [H]   4.955

CN(C)C(O)C(=O)OCCN

bond  radicals formed                enthalpy of homolysis (eV)
C-N   C[N]C + NCCOC(=O)[CH]O         2.994
C-N   [CH3] + C[N]C(O)C(=O)OCCN      3.530
C-O   CN(C)[CH]C(=O)OCCN + [OH]      3.560
C-H   CN(C)[C](O)C(=O)OCCN + [H]     3.608
C-C   [CH2]OC(=O)C(O)N(C)C + [CH2]N  3.649
C-N   [CH2]COC(=O)C(O)N(C)C + [NH2]  3.802
C-C   CN(C)[CH]O + NCCO[C]=O         3.807
C-H   CN(C)C(O)C(=O)OC[CH]N + [H]    3.889
C-H   [CH2]N(C)C(O)C(=O)OCCN + [H]   4.099
C-H   CN(C)C(O)C(=O)O[CH]CN + [H]    4.318
N-H   CN(C)C(O)C(=O)OCC[NH] + [H]    4.407
C-O   CN(C)C(O)[C]=O + NCC[O]        4.408
O-H   CN(C)C([O])C(=O)OCCN + [H]     4.817